## Reaction energies, computed (gas phase, 298.15 K, from a machine-learned potential, ±3 kJ/mol)

reaction	type	ΔH (kJ/mol)
SCc1ccco1 + C (methane) ⇌ CS (methanethiol) + Cc1ccco1 (2-methylfuran)	exchange of groups with methane	8.3
SCc1ccco1 + O[N+](=O)[O-] (nitric acid) ⇌ O=[N+]([O-])c1ccc(CS)o1 + O (water)	nitration of the aromatic ring with nitric acid	-107.4
SCc1ccco1 + ClCl (chlorine) ⇌ SCc1occc1Cl + Cl (hydrogen chloride)	chlorination of the aromatic ring	-111.7
SCc1ccco1 + ClCl (chlorine) ⇌ SC(Cl)c1ccco1 + Cl (hydrogen chloride)	chlorination of a saturated carbon	-108.5
CS(=O)(=O)c1cocc1-c1ccccc1 + ClCl (chlorine) ⇌ CS(=O)(=O)c1cocc1-c1ccccc1Cl + Cl (hydrogen chloride)	chlorination of the aromatic ring	-117.8
CS(=O)(=O)c1cocc1-c1ccccc1 + ClCl (chlorine) ⇌ O=S(=O)(CCl)c1cocc1-c1ccccc1 + Cl (hydrogen chloride)	chlorination of a saturated carbon	-97.2
CS(=O)(=O)c1cocc1-c1ccccc1 + ClCl (chlorine) ⇌ CS(=O)(=O)c1c(-c2ccccc2)coc1Cl + Cl (hydrogen chloride)	chlorination of the aromatic ring	-97.7
CS(=O)(=O)c1cocc1-c1ccccc1 + O[N+](=O)[O-] (nitric acid) ⇌ CS(=O)(=O)c1cocc1-c1cccc([N+](=O)[O-])c1 + O (water)	nitration of the aromatic ring with nitric acid	-125.1